**Computed tautomers (isolated molecules, 298.15 K, ±2 kJ/mol)**

| tautomer A | tautomer B | ΔH (A to B) (kJ/mol) | ΔG (A to B) (kJ/mol) |
| --- | --- | --- | --- |
| CSC=CC(C=O)C(C)(C)C | CSC=CC(=CO)C(C)(C)C | 23 | 23 |
| CC(=O)Cc1cccc(OP(=O)(O)O)c1 | CC(O)=Cc1cccc(OP(=O)(O)O)c1 | 37 | 35 |
| CC(=O)Cc1cccc(OP(=O)(O)O)c1 | C=C(O)Cc1cccc(OP(=O)(O)O)c1 | 54 | 51 |
| CSCC(=O)N(C)CN(C)C | CSC=C(O)N(C)CN(C)C | 74 | 75 |